Distorted molecules: calculated positions (nm), displacements from the relaxed shape (nm), forces (kJ/mol/nm, ±9) and work on the way back, half of force times distance (kJ/mol); atoms in the order of the SMILES, hydrogens last

# C=C(CO/C=C\CC(=O)O)C(N)=O

{"atoms": ["C", "C", "C", "O", "C", "C", "C", "C", "O", "O", "C", "N", "O", "H", "H", "H", "H", "H", "H", "H", "H", "H", "H", "H"],
 "positions": [[-0.2729, 0.175, -0.003], [-0.1343, 0.1302, -0.0203], [-0.0483, 0.127, 0.0932], [-0.0128, -0.0106, 0.1072], [0.0849, -0.0343, 0.1993], [0.1771, -0.1282, 0.1795], [0.1892, -0.2107, 0.0543], [0.1464, -0.1379, -0.0709], [0.0639, -0.1785, -0.1491], [0.2135, -0.0234, -0.0872], [-0.092, 0.0961, -0.1527], [-0.1706, 0.0167, -0.2287], [0.0167, 0.1378, -0.19], [-0.3098, 0.2053, 0.094], [-0.3407, 0.1819, -0.087], [-0.0919, 0.1645, 0.186], [0.0409, 0.185, 0.068], [0.0804, 0.0253, 0.2899], [0.2469, -0.1468, 0.26], [0.2936, -0.2396, 0.0411], [0.1302, -0.3019, 0.0604], [0.1675, 0.0279, -0.1559], [-0.2403, -0.0385, -0.1822], [-0.1248, -0.0261, -0.3075]],
 "displacements": [[0.0, 0.0, 0.0], [0.0126, -0.004, -0.0016], [0.0, 0.0, 0.0], [0.0, 0.0, 0.0], [0.0, 0.0, 0.0], [0.0, 0.0, 0.0], [0.0, 0.0, 0.0], [0.0, 0.0, 0.0], [0.0, 0.0, 0.0], [0.0, 0.0, 0.0], [0.0, 0.0, 0.0], [0.0, 0.0, 0.0], [0.0, 0.0, 0.0], [0.0, 0.0, 0.0], [0.0, 0.0, 0.0], [0.0, 0.0, 0.0], [0.0, 0.0, 0.0], [0.0, 0.0, 0.0], [0.0, 0.0, 0.0], [0.0, 0.0, 0.0], [0.0, 0.0, 0.0], [0.0, 0.0, 0.0], [0.0, 0.0, 0.0], [0.0, 0.0, 0.0]],
 "forces": [[4084.0, -1426.0, -539.0], [-7958.0, 2283.0, 789.0], [1774.0, -227.0, 798.0], [254.0, -190.0, 294.0], [30.0, -75.0, 18.0], [17.0, 1.0, 42.0], [25.0, 27.0, 2.0], [18.0, 18.0, -11.0], [-11.0, -5.0, 1.0], [6.0, -26.0, 25.0], [1192.0, -678.0, -871.0], [-184.0, 75.0, 40.0], [440.0, 140.0, -565.0], [158.0, -7.0, 5.0], [121.0, -14.0, -59.0], [-162.0, 28.0, -185.0], [217.0, 2.0, 248.0], [6.0, 1.0, -6.0], [-18.0, 7.0, -30.0], [-16.0, 5.0, 0.0], [-14.0, -19.0, 3.0], [-10.0, 12.0, -15.0], [20.0, 2.0, 8.0], [8.0, 66.0, 7.0]],
 "work": [[0.0], [55.3], [0.0], [0.0], [0.0], [0.0], [0.0], [0.0], [0.0], [0.0], [0.0], [0.0], [0.0], [0.0], [0.0], [0.0], [0.0], [0.0], [0.0], [0.0], [0.0], [0.0], [0.0], [0.0]]}

Sum of the work: 55.3 kJ/mol. Energy above the relaxed shape: 59.9 kJ/mol

# N#Cc1ccc(COC(=O)/C=C\C(=O)O)cc1

{"atoms": ["N", "C", "C", "C", "C", "C", "C", "O", "C", "O", "C", "C", "C", "O", "O", "C", "C", "H", "H", "H", "H", "H", "H", "H", "H", "H"],
 "positions": [[-0.5466, -0.2092, 0.0872], [-0.4352, -0.1981, 0.0672], [-0.2922, -0.1882, 0.031], [-0.2001, -0.1669, 0.1387], [-0.0667, -0.1568, 0.1041], [-0.0226, -0.1641, -0.027], [0.122, -0.1487, -0.0563], [0.147, -0.0166, -0.1174], [0.1628, 0.0801, -0.0309], [0.156, 0.0716, 0.0908], [0.1847, 0.2081, -0.1046], [0.2076, 0.3313, -0.0563], [0.2206, 0.3868, 0.0835], [0.2465, 0.4996, 0.0953], [0.2035, 0.3029, 0.1872], [-0.119, -0.1813, -0.1275], [-0.252, -0.1917, -0.0955], [-0.237, -0.1634, 0.2363], [0.0034, -0.1409, 0.1846], [0.1509, -0.2196, -0.135], [0.1818, -0.1605, 0.0266], [0.184, 0.1983, -0.2097], [0.223, 0.4094, -0.1271], [0.1838, 0.2108, 0.1639], [-0.0849, -0.1879, -0.2297], [-0.3219, -0.2061, -0.1764]],
 "displacements": [[0.0002, 0.0016, -0.0011], [-0.0011, 0.002, 0.003], [0.0022, -0.0012, -0.0028], [0.0021, 0.0019, 0.0018], [0.0006, -0.0007, -0.0027], [0.0011, -0.0017, -0.0017], [0.0003, -0.0005, 0.0027], [-0.0018, 0.002, 0.0006], [0.0003, -0.0022, 0.0012], [-0.0002, 0.0041, 0.0024], [-0.0012, -0.0004, 0.0004], [-0.001, 0.0005, -0.0014], [0.0008, 0.0018, -0.0013], [-0.0002, -0.0021, -0.0025], [0.0031, -0.0026, -0.0019], [-0.0023, -0.0004, 0.0003], [-0.0003, 0.0013, 0.0035], [-0.0005, 0.0007, -0.0029], [-0.0011, -0.0007, -0.0014], [-0.0003, -0.0013, 0.0014], [-0.0026, 0.0005, -0.0022], [-0.0002, 0.0008, 0.0028], [-0.0009, -0.0011, -0.0007], [0.0024, -0.0029, 0.0031], [-0.0019, -0.0018, 0.0007], [0.0021, 0.0014, 0.0015]],
 "forces": [[-2368.0, -181.0, 576.0], [3451.0, 133.0, -1161.0], [-1553.0, 561.0, 4391.0], [-365.0, -547.0, -2808.0], [-76.0, 149.0, 1228.0], [-868.0, 35.0, -168.0], [-1066.0, 108.0, -2779.0], [13.0, -1390.0, 351.0], [-72.0, 1991.0, 354.0], [11.0, -958.0, -549.0], [174.0, 107.0, 916.0], [-89.0, -612.0, 538.0], [-868.0, -4185.0, -403.0], [732.0, 3352.0, 692.0], [258.0, 1291.0, 345.0], [1708.0, 92.0, 161.0], [79.0, -349.0, -2892.0], [-236.0, 114.0, 1282.0], [248.0, 33.0, -54.0], [84.0, 307.0, 222.0], [1215.0, -136.0, 1767.0], [-56.0, -192.0, -923.0], [30.0, 381.0, -457.0], [-51.0, -137.0, -551.0], [-149.0, 29.0, -135.0], [-189.0, 4.0, 55.0]],
 "work": [[0.7], [3.5], [8.2], [3.4], [1.7], [0.4], [3.9], [1.3], [2.0], [2.6], [-0.1], [0.5], [3.9], [4.5], [1.6], [2.0], [5.3], [1.8], [0.1], [0.1], [3.6], [1.4], [0.1], [0.7], [-0.1], [0.2]]}

Sum of the work: 53.1 kJ/mol. Energy above the relaxed shape: 52.5 kJ/mol